# Reaction enthalpies from bond strengths, computed (isolated molecules, 298.15 K, bond dissociation enthalpies in kcal/mol, machine-learned potential, ±0.6 kcal/mol)

CC(C)COC(=O)C(O)C(F)(F)F + water, O -> 2-propanol, CC(C)O + COC(=O)C(O)C(F)(F)F; broken C-C in CC(C)COC(=O)C(O)C(F)(F)F 90.1, O-H in water, O 118.6; formed C-O in 2-propanol, CC(C)O 95.4, C-H in COC(=O)C(O)C(F)(F)F 100.6; ΔH 208.7 - 196.0 = 12.7 kcal/mol